**Geometry, calculated (isolated molecules, Å, at the energy minimum)**

33
C12H10ClN3O5S2
H -3.122 1.549 1.683
O 2.220 -1.818 -0.008
C 1.268 0.258 0.197
H 0.623 -0.442 2.123
C 0.678 1.389 -0.353
N -1.528 -2.767 -2.604
C 2.424 -1.418 1.369
C 0.938 0.459 -2.558
H 1.849 -1.505 -2.665
O -2.329 0.684 -0.024
C 1.678 -0.761 -0.657
C 1.550 -0.177 1.610
N -1.080 -3.434 -1.590
Cl -0.654 -3.494 1.009
C -1.196 -2.754 -0.419
C 1.522 -0.692 -2.032
S 0.111 2.694 0.689
H 3.482 -1.188 1.490
H -0.863 1.429 2.269
H 0.812 0.547 -3.627
C -1.751 -1.498 -0.535
C -2.390 1.788 0.918
C 0.513 1.497 -1.734
O 1.122 2.957 1.656
N -1.148 2.077 1.548
H -2.702 2.630 0.313
O -0.438 3.710 -0.145
O -1.812 -0.677 1.695
S -2.097 -1.263 -2.173
H 2.064 0.586 2.190
C -1.966 -0.488 0.514
H 0.062 2.388 -2.143
H 2.159 -2.265 1.993
SMILES: O=C(OCNS(=O)(=O)c1cccc2c1CCO2)c1snnc1Cl

14
C4H2F3N3O2
N 1.047 -0.221 -1.011
F 2.546 -1.683 1.022
C 0.877 -0.198 0.310
F 3.024 0.412 1.025
C 2.039 -0.465 1.212
N -2.426 0.547 -0.862
C -1.066 0.242 -0.532
H -0.878 0.175 1.661
H -0.318 0.101 -2.497
O -3.203 0.706 0.062
C -0.445 0.090 0.682
N -0.156 0.051 -1.505
F 1.651 -0.379 2.488
O -2.692 0.623 -2.057
SMILES: O=[N+]([O-])c1cc(C(F)(F)F)n[nH]1

19
C8H9NO
C -0.915 0.993 0.097
H -1.366 3.637 -0.134
C -0.298 -2.626 -0.741
C 1.811 -1.644 -0.110
H -0.871 -3.482 -1.066
H 0.375 1.956 1.500
H 1.765 0.425 0.425
C -0.120 2.208 0.559
H 1.565 -3.694 -0.691
H 2.875 -1.736 0.055
N -0.893 3.418 0.734
H -1.637 3.244 1.397
O -2.111 1.079 -0.096
C -0.928 -1.409 -0.533
C 1.180 -0.423 0.099
C 1.074 -2.745 -0.530
H 0.678 2.389 -0.163
H -1.991 -1.292 -0.690
C -0.194 -0.298 -0.112
SMILES: NCC(=O)c1ccccc1